Calculated conformers of COc1ccc(O)nc1 (isolated molecules, atoms numbered as in the SMILES, hydrogens last, machine-learned potential, ±0.4 kJ/mol):

conformer: shape | relative energy (kJ/mol)
- 1: C1-O2-C3-C4 -180°; C5-C6-O7-H15 180° | 0.0
- 2: C1-O2-C3-C4 0°; C5-C6-O7-H15 180° | 2.3
- 3: C1-O2-C3-C4 -180°; C5-C6-O7-H15 -1° | 20.7
- 4: C1-O2-C3-C4 -1°; C5-C6-O7-H15 0° | 22.8